Effects of one substituent (calculated, gas phase, 298.15 K, ±0.5 kcal/mol)

Bond dissociation enthalpy:

substituent     molecule                     product                              bond dissociation enthalpy (kcal/mol)
vinyl           C=CCC(C(=O)O)C(=O)O          [CH2]C=C + O=C(O)[CH]C(=O)O          67.6
phenyl          O=C(O)C(Cc1ccccc1)C(=O)O     O=C(O)[CH]C(=O)O + [CH2]c1ccccc1     70.7
cyano           N#CCC(C(=O)O)C(=O)O          [CH2]C#N + O=C(O)[CH]C(=O)O          73.3
trimethylsilyl  C[Si](C)(C)CC(C(=O)O)C(=O)O  [CH2][Si](C)(C)C + O=C(O)[CH]C(=O)O  79.6
hydroxy         O=C(O)C(CO)C(=O)O            O=C(O)[CH]C(=O)O + [CH2]O            80.8
tert-butyl      CC(C)(C)CC(C(=O)O)C(=O)O     [CH2]C(C)(C)C + O=C(O)[CH]C(=O)O     81.3
H               CC(C(=O)O)C(=O)O             [CH3] + O=C(O)[CH]C(=O)O             81.9
fluoro          O=C(O)C(CF)C(=O)O            O=C(O)[CH]C(=O)O + [CH2]F            82.4
cyanomethyl     N#CCCC(C(=O)O)C(=O)O         [CH2]CC#N + O=C(O)[CH]C(=O)O         82.9

Loss of hydrogen from the alcohol:

substituent      molecule                        product                                   reaction enthalpy (kcal/mol)
amino            CC(=O)NCOC(=O)C(N)O             CC(=O)NCOC(=O)C(N)=O + [H][H]             4.5
dimethylamino    CC(=O)NCOC(=O)C(O)N(C)C         CC(=O)NCOC(=O)C(=O)N(C)C + [H][H]         7.0
methoxy          COC(O)C(=O)OCNC(C)=O            COC(=O)C(=O)OCNC(C)=O + [H][H]            9.4
hydroxy          CC(=O)NCOC(=O)C(O)O             CC(=O)NCOC(=O)C(=O)O + [H][H]             10.1
methylthio       CSC(O)C(=O)OCNC(C)=O            CSC(=O)C(=O)OCNC(C)=O + [H][H]            13.0
mercapto         CC(=O)NCOC(=O)C(O)S             CC(=O)NCOC(=O)C(=O)S + [H][H]             15.4
acetamido        CC(=O)NCOC(=O)C(O)NC(C)=O       CC(=O)NCOC(=O)C(=O)NC(C)=O + [H][H]       17.1
fluoro           CC(=O)NCOC(=O)C(O)F             CC(=O)NCOC(=O)C(=O)F + [H][H]             17.2
cyclopropyl      CC(=O)NCOC(=O)C(O)C1CC1         CC(=O)NCOC(=O)C(=O)C1CC1 + [H][H]         19.8
acetoxy          CC(=O)NCOC(=O)C(O)OC(C)=O       CC(=O)NCOC(=O)C(=O)OC(C)=O + [H][H]       20.5
chloro           CC(=O)NCOC(=O)C(O)Cl            CC(=O)NCOC(=O)C(=O)Cl + [H][H]            20.9
bromo            CC(=O)NCOC(=O)C(O)Br            CC(=O)NCOC(=O)C(=O)Br + [H][H]            21.6
ethyl            CCC(O)C(=O)OCNC(C)=O            CCC(=O)C(=O)OCNC(C)=O + [H][H]            22.1
phenyl           CC(=O)NCOC(=O)C(O)c1ccccc1      CC(=O)NCOC(=O)C(=O)c1ccccc1 + [H][H]      22.2
tert-butyl       CC(=O)NCOC(=O)C(O)C(C)(C)C      CC(=O)NCOC(=O)C(=O)C(C)(C)C + [H][H]      22.5
methyl           CC(=O)NCOC(=O)C(C)O             CC(=O)NCOC(=O)C(C)=O + [H][H]             22.6
vinyl            C=CC(O)C(=O)OCNC(C)=O           C=CC(=O)C(=O)OCNC(C)=O + [H][H]           22.9
aminomethyl      CC(=O)NCOC(=O)C(O)CN            CC(=O)NCOC(=O)C(=O)CN + [H][H]            23.1
ethynyl          C#CC(O)C(=O)OCNC(C)=O           C#CC(=O)C(=O)OCNC(C)=O + [H][H]           23.3
isopropyl        CC(=O)NCOC(=O)C(O)C(C)C         CC(=O)NCOC(=O)C(=O)C(C)C + [H][H]         23.4
benzyl           CC(=O)NCOC(=O)C(O)Cc1ccccc1     CC(=O)NCOC(=O)C(=O)Cc1ccccc1 + [H][H]     23.5
acetyl           CC(=O)NCOC(=O)C(O)C(C)=O        CC(=O)NCOC(=O)C(=O)C(C)=O + [H][H]        26.6
formyl           CC(=O)NCOC(=O)C(O)C=O           CC(=O)NCOC(=O)C(=O)C=O + [H][H]           26.9
H                CC(=O)NCOC(=O)CO                CC(=O)NCOC(=O)C=O + [H][H]                27.0
cyano            CC(=O)NCOC(=O)C(O)C#N           CC(=O)NCOC(=O)C(=O)C#N + [H][H]           27.3
carboxy          CC(=O)NCOC(=O)C(O)C(=O)O        CC(=O)NCOC(=O)C(=O)C(=O)O + [H][H]        28.0
nitro            CC(=O)NCOC(=O)C(O)[N+](=O)[O-]  CC(=O)NCOC(=O)C(=O)[N+](=O)[O-] + [H][H]  28.7
carbamoyl        CC(=O)NCOC(=O)C(O)C(N)=O        CC(=O)NCOC(=O)C(=O)C(N)=O + [H][H]        28.7
methoxycarbonyl  COC(=O)C(O)C(=O)OCNC(C)=O       COC(=O)C(=O)C(=O)OCNC(C)=O + [H][H]       29.9
trifluoromethyl  CC(=O)NCOC(=O)C(O)C(F)(F)F      CC(=O)NCOC(=O)C(=O)C(F)(F)F + [H][H]      31.6
methylsulfonyl   CC(=O)NCOC(=O)C(O)S(C)(=O)=O    CC(=O)NCOC(=O)C(=O)S(C)(=O)=O + [H][H]    31.7

Proton affinity:

substituent      molecule                 product                       proton affinity (kcal/mol)
nitro            CC(C)(C)CNC[N+](=O)[O-]  CC(C)(C)C[NH2+]C[N+](=O)[O-]  208.7
cyano            CC(C)(C)CNCC#N           CC(C)(C)C[NH2+]CC#N           212.6
fluoro           CC(C)(C)CNCF             CC(C)(C)C[NH2+]CF             213.8
bromo            CC(C)(C)CNCBr            CC(C)(C)C[NH2+]CBr            214.5
chloro           CC(C)(C)CNCCl            CC(C)(C)C[NH2+]CCl            215.0
trifluoromethyl  CC(C)(C)CNCC(F)(F)F      CC(C)(C)C[NH2+]CC(F)(F)F      217.5
methylsulfonyl   CC(C)(C)CNCS(C)(=O)=O    CC(C)(C)C[NH2+]CS(C)(=O)=O    219.3
mercapto         CC(C)(C)CNCS             CC(C)(C)C[NH2+]CS             222.8
hydroxy          CC(C)(C)CNCO             CC(C)(C)C[NH2+]CO             223.8
acetoxy          CC(=O)OCNCC(C)(C)C       CC(=O)OC[NH2+]CC(C)(C)C       224.1
ethynyl          C#CCNCC(C)(C)C           C#CC[NH2+]CC(C)(C)C           225.4
carboxy          CC(C)(C)CNCC(=O)O        CC(C)(C)C[NH2+]CC(=O)O        225.5
methoxy          COCNCC(C)(C)C            COC[NH2+]CC(C)(C)C            225.7
formyl           CC(C)(C)CNCC=O           CC(C)(C)C[NH2+]CC=O           225.7
methylthio       CSCNCC(C)(C)C            CSC[NH2+]CC(C)(C)C            226.0
H                CNCC(C)(C)C              C[NH2+]CC(C)(C)C              228.2
methoxycarbonyl  COC(=O)CNCC(C)(C)C       COC(=O)C[NH2+]CC(C)(C)C       228.8
carbamoyl        CC(C)(C)CNCC(N)=O        CC(C)(C)C[NH2+]CC(N)=O        229.6
vinyl            C=CCNCC(C)(C)C           C=CC[NH2+]CC(C)(C)C           229.8
acetyl           CC(=O)CNCC(C)(C)C        CC(=O)C[NH2+]CC(C)(C)C        230.0
methyl           CCNCC(C)(C)C             CC[NH2+]CC(C)(C)C             230.6
dimethylamino    CN(C)CNCC(C)(C)C         CN(C)C[NH2+]CC(C)(C)C         230.9
amino            CC(C)(C)CNCN             CC(C)(C)C[NH2+]CN             231.4
ethyl            CCCNCC(C)(C)C            CCC[NH2+]CC(C)(C)C            231.7
acetamido        CC(=O)NCNCC(C)(C)C       CC(=O)NC[NH2+]CC(C)(C)C       232.1
hydroxymethyl    CC(C)(C)CNCCO            CC(C)(C)C[NH2+]CCO            232.1
phenyl           CC(C)(C)CNCc1ccccc1      CC(C)(C)C[NH2+]Cc1ccccc1      232.2
cyclopropyl      CC(C)(C)CNCC1CC1         CC(C)(C)C[NH2+]CC1CC1         232.5
isopropyl        CC(C)CNCC(C)(C)C         CC(C)C[NH2+]CC(C)(C)C         232.7
tert-butyl       CC(C)(C)CNCC(C)(C)C      CC(C)(C)C[NH2+]CC(C)(C)C      233.4
benzyl           CC(C)(C)CNCCc1ccccc1     CC(C)(C)C[NH2+]CCc1ccccc1     234.5
aminomethyl      CC(C)(C)CNCCN            CC(C)(C)C[NH2+]CCN            237.5